Computed conformers (isolated molecules, atoms numbered as in the SMILES, hydrogens last, from a machine-learned potential, ±0.1 kcal/mol)

Cc1nnc(NC(=O)Nc2ccnnc2)[nH]1:

conformer: shape | relative energy (kcal/mol)
1: N4-C5-N6-C7 0°; C5-N6-C7-O8 180°; N6-C7-N9-C10 -180°; C7-N9-C10-C11 -1°; hydrogen bond N9-H···N4 1.87 Å | 0.00
2: N4-C5-N6-C7 0°; C5-N6-C7-O8 -180°; N6-C7-N9-C10 -180°; C7-N9-C10-C11 -180°; hydrogen bond N9-H···N4 1.85 Å | 1.04
3: N4-C5-N6-C7 -180°; C5-N6-C7-O8 0°; N6-C7-N9-C10 -180°; C7-N9-C10-C11 0°; hydrogen bond N16-H···O8 2.10 Å | 1.07
4: N4-C5-N6-C7 180°; C5-N6-C7-O8 0°; N6-C7-N9-C10 -180°; C7-N9-C10-C11 -180°; hydrogen bond N16-H···O8 2.09 Å | 2.32

Cc1nnc(NCCO[C@@H]2C[C@@H]3C[C@@H]4CCOC[C@@H]4C[C@@H]3N2)[nH]1:

1: N4-C5-N6-C7 -109°; C5-N6-C7-C8 -115°; N6-C7-C8-O9 75°; C7-C8-O9-C10 -117°; C8-O9-C10-C11 -158°; hydrogen bond N23-H···N22 1.97 Å | 0.00
2: N4-C5-N6-C7 94°; C5-N6-C7-C8 74°; N6-C7-C8-O9 68°; C7-C8-O9-C10 -124°; C8-O9-C10-C11 -168°; hydrogen bond N23-H···N22 1.92 Å | 0.75
3: N4-C5-N6-C7 8°; C5-N6-C7-C8 74°; N6-C7-C8-O9 59°; C7-C8-O9-C10 -172°; C8-O9-C10-C11 -80° | 1.73
4: N4-C5-N6-C7 2°; C5-N6-C7-C8 95°; N6-C7-C8-O9 -57°; C7-C8-O9-C10 -99°; C8-O9-C10-C11 -179°; hydrogen bond N22-H···N4 2.06 Å | 3.35
5: N4-C5-N6-C7 -11°; C5-N6-C7-C8 87°; N6-C7-C8-O9 -174°; C7-C8-O9-C10 74°; C8-O9-C10-C11 39° | 3.62